Electron affinities of radicals (computed, gas phase, 298.15 K, machine-learned potential, ±3 kJ/mol):

radical: anion | electron affinity (kJ/mol)
[CH2]C(=O)Nc1cccc(C(C)COC)n1: [CH2-]C(=O)Nc1cccc(C(C)COC)n1 | 200.6
COCC(C)c1cccc([N]C(C)=O)n1: COCC(C)c1cccc([N-]C(C)=O)n1 | 283.9